Geometry (calculated, isolated molecules, Å, at the energy minimum)

O/N=C\c1cc(F)ccc1Cl, C7H5ClFNO

Rotational constants (GHz): 1.036, 0.892, 0.487

16
O/N=C\c1cc(F)ccc1Cl
H -0.1456 -3.8817 0.4701
C -0.8623 0.9832 1.3349
C -0.2653 2.0387 -0.7094
Cl 1.1444 0.8604 -2.6542
N 0.9440 -2.7006 -0.4463
H -1.4021 2.9974 0.8546
O -0.1280 -2.9234 0.4194
C 0.3748 0.8708 -1.1010
C 0.3932 -0.2690 -0.2852
C 1.1225 -1.4646 -0.7314
C -0.8958 2.1032 0.5246
H -0.2660 2.8897 -1.3734
H 1.9381 -1.3165 -1.4249
F -1.4582 1.0383 2.5352
C -0.2436 -0.1911 0.9594
H -0.2501 -1.0349 1.6277

O/N=C/c1cc(/N=C\c2ccncn2)cc([C@@H](O)c2cn[nH]n2)c1, C15H13N7O2

Rotational constants (GHz): 0.336, 0.185, 0.151

37
O/N=C/c1cc(/N=C\c2ccncn2)cc([C@@H](O)c2cn[nH]n2)c1
C -0.9148 3.2934 2.3396
C -0.4963 -2.4968 0.6186
H -2.0291 0.4133 -0.2215
C -1.9966 -0.1340 2.5848
N 2.1044 2.7829 -1.3187
C 0.2446 0.9252 2.0015
H 2.1602 -6.2909 0.6259
H -0.4750 -3.2301 1.4116
C -0.5511 0.4897 -2.4855
N 0.3608 3.3091 1.9576
H -0.1528 0.0710 -3.4122
C 1.1595 -3.8346 -0.6878
C 0.3689 1.5741 -1.9991
H 0.7191 -0.0335 1.8564
H 1.9771 2.1059 1.5169
C -1.0960 1.0328 2.3630
H 2.5162 0.9490 -2.2559
C -1.3720 -0.4423 -0.3045
N 0.9415 3.3552 -1.0756
C 1.7662 1.6417 -1.9202
O 2.1590 -5.7130 -0.1402
O -1.8360 1.0035 -2.7530
H 0.8705 4.1919 -0.5216
C 0.2408 -1.7192 -1.5448
N -1.6726 2.2216 2.5678
C -0.5869 -0.6071 -1.4365
H -1.8925 1.8773 -2.3533
N 1.2774 -4.7003 0.2434
C 0.2871 -2.6708 -0.5234
N -0.1323 2.6752 -1.4423
C -1.3001 -1.3688 0.7365
H -1.3901 4.2548 2.4809
H 1.7122 -3.9521 -1.6172
H -2.6790 -0.0173 3.4220
N -2.0762 -1.2082 1.9049
C 0.9365 2.1094 1.8144
H 0.8474 -1.8580 -2.4324

O/N=C\c1cc(/N=C/c2ccncn2)cc([C@@H](O)c2cn[nH]n2)c1, C15H13N7O2

Rotational constants (GHz): 0.317, 0.117, 0.093

37
O/N=C\c1cc(/N=C/c2ccncn2)cc([C@@H](O)c2cn[nH]n2)c1
C 2.0340 -1.0522 -1.1637
H -0.5103 -0.1871 -1.4800
H -3.5562 -0.3253 -1.9214
H -5.3910 -2.6606 0.8274
O -1.7494 3.0554 3.6022
H -2.8636 -0.0375 2.5542
H -3.4299 1.6581 -0.3961
N -4.3564 -1.1795 -0.1167
N -4.7519 -1.8928 0.9243
C 3.1911 -1.6648 -1.8371
C -0.3542 0.4308 -0.6077
H -2.1275 2.3294 1.5665
H 1.1561 -1.6940 -1.0693
C 0.3187 2.9863 2.7421
C -2.8515 0.7296 -0.4666
N 2.0894 0.1426 -0.7240
O -2.8257 0.2908 -1.8066
H -2.1217 3.4532 4.3923
H 4.5277 0.0102 -1.6371
N 5.2414 -2.9351 -3.1133
N 3.0050 -2.9126 -2.2818
C -3.4394 -0.5347 1.7948
C 1.1097 1.5468 0.9495
H 6.3734 -1.2379 -2.8285
C 4.3999 -0.9960 -2.0049
C -1.4477 1.0221 0.0110
C 0.9319 0.6870 -0.1291
C 4.0443 -3.4762 -2.8969
H 3.8979 -4.4848 -3.2591
H 2.1165 1.7577 1.2841
C 0.0123 2.1190 1.5983
N -4.2397 -1.5577 2.0932
C 5.4044 -1.6880 -2.6583
C -3.5107 -0.2982 0.4137
H 1.3541 3.2881 2.8470
N -0.4087 3.4470 3.6906
C -1.2724 1.8609 1.1070

O/N=C/c1cc(N[C@@H]2CCCCC[C@@H]3C[C@H]32)c(OC(F)(F)F)cn1, C16H20F3N3O2

Rotational constants (GHz): 0.236, 0.176, 0.114

44
O/N=C/c1cc(N[C@@H]2CCCCC[C@@H]3C[C@H]32)c(OC(F)(F)F)cn1
C 0.7591 0.3716 2.2736
O 3.0505 -2.3058 4.6022
H -0.1242 -3.5405 -2.7811
H -1.5362 2.4569 4.4688
C 0.4626 0.5879 -0.6988
H 1.5213 -0.7073 5.4561
F -3.6790 2.3555 2.8886
C -0.9345 2.0094 2.4761
H 1.3214 -1.8542 -1.4656
N -0.0798 0.9871 4.4545
C -3.0646 2.6006 1.7356
C -0.8883 1.8562 3.8444
H -1.3452 -2.3910 -0.0131
N 2.3373 -1.4872 3.7252
O -1.7764 2.9704 1.8974
H -1.4393 -2.3817 -2.6848
F -3.1825 1.5011 0.9857
H 1.2308 -2.0311 -4.1216
F -3.6906 3.5901 1.1260
C 0.0380 -0.2464 -3.9843
H -1.3656 -0.3751 -1.3662
H 1.5851 1.2468 -3.9005
C 0.1762 -1.7750 -3.9827
H -0.3508 -2.1781 -4.8494
H 1.9197 -0.1275 -2.8925
C -0.3945 -1.8902 -0.1279
H 3.5784 -2.8430 4.0076
C 1.5727 -0.6964 4.3721
C -0.0848 1.2790 1.6286
H 0.0694 0.0807 -5.0242
N -0.0798 1.5122 0.2881
H 0.2641 -1.9715 0.7239
C 0.7164 0.2604 3.6586
C -0.3996 -0.6196 -0.9371
H 1.4503 -0.2458 1.7232
H -0.8170 2.1126 -0.0416
H 1.4474 0.2642 -0.3513
H -0.3112 1.8425 -2.2558
C 0.6437 1.3671 -2.0033
H 1.3494 2.1762 -1.8092
C -0.3500 -2.4733 -2.7266
C 1.1192 0.5454 -3.2074
C 0.2367 -1.8593 -1.4900
H -0.9559 0.0262 -3.6212

O/N=C\c1cc(O)co1, C5H5NO3

Rotational constants (GHz): 3.825, 1.071, 0.836

14
O/N=C\c1cc(O)co1
H 3.0367 0.9418 0.0724
C 1.5265 -0.6034 0.6441
H -1.0904 2.1211 -1.4362
C -1.2547 1.1808 -0.9284
H 1.6497 -2.2249 1.6213
O -2.6160 -0.4379 -0.2619
C 2.0463 0.5311 0.1041
O 1.0590 1.2443 -0.5016
H -3.5566 -0.6066 -0.3505
C 0.1324 -0.6016 0.3619
O 2.2451 -1.5381 1.3179
H -0.6032 -1.3363 0.6304
C -0.1014 0.5491 -0.3396
N -2.4734 0.7806 -0.9339

O/N=C\c1cc(O/C(=N/O)c2ccncn2)cnn1, C10H8N6O3

Rotational constants (GHz): 0.810, 0.177, 0.160

27
O/N=C\c1cc(O/C(=N/O)c2ccncn2)cnn1
C -3.1186 3.3731 1.1676
O -0.3332 -0.0827 -0.1473
C 2.4500 -2.2279 -0.9946
N 0.6378 1.9762 -0.2057
N 2.0870 -0.7981 -2.7747
C -0.4086 1.2782 0.0224
H -3.2512 4.4293 1.3552
C 0.7501 -0.6105 -0.8119
C -3.9729 1.2841 1.1465
N -1.9164 2.9956 0.7361
N 3.3763 -4.0232 0.4983
N 2.7560 -1.8057 -2.2294
N -4.1644 2.5840 1.3888
C 1.1137 -0.2046 -2.0941
C 3.3143 -3.3446 -0.5847
H 1.1829 -1.9997 0.7570
C -2.7674 0.7729 0.6935
O 0.5901 3.3303 -0.0288
H -2.6263 -0.2780 0.5017
H -0.3096 3.5587 0.2926
H 2.6426 -4.2203 2.1862
H 0.6177 0.6143 -2.5930
C 1.4274 -1.6501 -0.2301
H 4.0343 -3.6485 -1.3319
C -1.7381 1.6883 0.4967
H -4.8189 0.6335 1.3234
O 2.4453 -3.6244 1.4603